# Reaction energies (computed, gas phase, 298.15 K, machine-learned potential, ±0.9 kcal/mol)

reaction: type | heat of reaction (kcal/mol) | Gibbs energy of reaction (kcal/mol) | log10 K
CC + N#Cc1cccc(NC(=O)CNC=O)c1 -> CC(=O)NCC(=O)Nc1cccc(C#N)c1 + C: reverse of the exchange of groups with methane | -9.7 | -9.3 | 6.8
CC(=O)NCC(=O)Nc1ccc(Cl)c(C#N)c1 + Cl -> CC(=O)NCC(=O)Nc1cccc(C#N)c1 + ClCl: reverse of the chlorination of the aromatic ring | 27.1 | 26.4 | -19.4
CC(=O)NCC(=O)Nc1cccc(C(N)=O)c1 -> CC(=O)NCC(=O)Nc1cccc(C#N)c1 + O: reverse of the addition of water to the C≡N bond | 18.1 | 6.7 | -4.9
CC(=O)NCC(=O)Nc1cc(Cl)cc(C#N)c1 + Cl -> CC(=O)NCC(=O)Nc1cccc(C#N)c1 + ClCl: reverse of the chlorination of the aromatic ring | 28.3 | 27.6 | -20.2
CC(=O)NCC(=O)Nc1ccc([N+](=O)[O-])c(C#N)c1 + O -> CC(=O)NCC(=O)Nc1cccc(C#N)c1 + O[N+](=O)[O-]: reverse of the nitration of the aromatic ring with nitric acid | 24.7 | 22.9 | -16.8
CC(=O)NC(Cl)C(=O)Nc1cccc(C#N)c1 + Cl -> CC(=O)NCC(=O)Nc1cccc(C#N)c1 + ClCl: reverse of the chlorination of a saturated carbon | 25.0 | 24.3 | -17.8
CC(=O)O + N#Cc1cccc(NC(=O)CN)c1 -> CC(=O)NCC(=O)Nc1cccc(C#N)c1 + O: reverse of the hydrolysis of the C(=O)-N bond | -5.7 | -3.6 | 2.6
CC(=O)NCC(=O)Nc1cc(C#N)cc([N+](=O)[O-])c1 + O -> CC(=O)NCC(=O)Nc1cccc(C#N)c1 + O[N+](=O)[O-]: reverse of the nitration of the aromatic ring with nitric acid | 28.1 | 26.5 | -19.4